Vibrations of FC(F)(F)/C=N\Cc1ccco1, C7H6F3NO, computed (isolated molecules, harmonic):

Vibrational wavenumbers, cm⁻¹: 11, 40, 62, 109, 162, 251, 281, 336, 377, 479, 492, 547, 579, 611, 648, 723, 752, 787, 826, 857, 880, 893, 900, 938, 978, 1005, 1034, 1109, 1182, 1198, 1203, 1238, 1257, 1295, 1300, 1389, 1404, 1429, 1487, 1548, 1649, 1726, 3063, 3118, 3148, 3260, 3270, 3294
Zero-point energy: 78.8 kcal/mol
Entropy at 298.15 K (vibrations below 60 cm^-1 counted as 60): 428.9 J/(mol K)
Rotational constants (GHz): 2.545, 0.459, 0.432